Computed geometry (gas phase, Å, at the energy minimum):

19
C7H11Cl
H -0.68 -0.29 -2.45
H -0.56 -0.71 1.26
H 0.70 3.17 1.66
C 0.63 1.28 -0.42
C -0.85 -2.19 -1.44
C 0.54 1.17 0.92
H -1.76 -2.51 -1.96
H -1.62 -0.23 -0.97
H 1.36 1.92 2.75
C 0.49 -0.21 -0.66
H 0.00 -2.64 -1.95
H 1.39 -0.67 -1.06
H 0.74 2.12 -1.09
H 1.21 -0.89 1.38
C 0.40 -0.33 0.90
H -0.88 -2.59 -0.43
Cl -0.97 2.11 2.95
C -0.73 -0.67 -1.42
C 0.58 2.15 2.02
SMILES: CC[C@H]1C=C(CCl)C1

31
C10H18N2O
C -1.16 2.13 -1.05
C -1.79 -0.27 -1.24
H 3.56 0.69 -0.03
H 3.29 2.33 -0.68
C 1.62 -2.91 0.99
H -0.91 2.96 -0.37
C -2.77 1.14 0.57
H -0.70 -0.38 1.30
H -2.00 2.43 -1.67
H 2.85 0.88 -1.64
C 1.53 -2.27 2.30
N 1.50 -0.84 -0.26
O 1.62 1.41 -0.05
H -2.62 1.96 1.26
N 1.42 -1.74 3.32
H -3.61 1.39 -0.09
C -1.51 0.87 -0.26
H -0.20 -2.03 0.25
H -0.30 1.97 -1.70
H -0.26 1.31 1.44
H -3.05 0.26 1.15
C -0.39 0.49 0.73
H -2.58 0.02 -1.93
C 2.91 1.31 -0.64
H 1.22 -3.92 1.07
C 0.85 -2.11 -0.06
H -2.12 -1.17 -0.71
C 0.96 0.25 0.10
H 2.67 -2.97 0.70
H 0.88 -2.66 -0.99
H -0.90 -0.52 -1.82
SMILES: CO/C(CC(C)(C)C)=N/CCC#N

15
C5H7ClO2
H 0.10 -1.22 -0.78
O 0.10 1.75 0.31
C -1.01 -0.67 1.00
Cl -0.35 -1.11 3.61
H 0.46 0.80 -2.67
H -1.57 0.18 1.39
H -1.40 -0.38 -1.10
H -1.67 -1.54 1.06
C -0.55 -0.42 -0.42
H 1.35 2.12 -1.86
O 1.29 -1.01 1.60
C 0.19 0.90 -0.55
C 0.15 -0.92 1.91
H 1.89 0.43 -1.72
C 1.02 1.09 -1.78
SMILES: CC(=O)CCC(=O)Cl

19
C4H13PSi
C 0.20 1.41 1.34
H -0.84 -2.26 -0.67
C 2.09 -0.90 0.67
H 0.12 1.08 2.37
H -2.83 0.30 0.38
H -3.44 -1.14 -0.42
Si 0.51 -0.03 0.19
P -1.18 -1.48 0.46
H 0.82 -0.23 -2.27
H 1.02 2.13 1.28
C 0.64 0.60 -1.57
H 1.47 1.30 -1.67
C -2.56 -0.50 -0.30
H -2.31 -0.07 -1.27
H -0.72 1.94 1.08
H 2.28 -1.76 0.01
H -0.27 1.11 -1.88
H 2.05 -1.27 1.69
H 2.95 -0.23 0.59
SMILES: C[P@H][Si](C)(C)C

20
C10H10
H 1.53 0.17 1.31
C 2.62 -2.05 0.21
H 0.85 2.07 -0.11
H -3.29 2.40 -1.17
H 1.85 -0.57 -1.06
H -1.80 -1.21 0.59
C 0.80 -0.48 0.83
C -1.63 -0.21 0.22
C 1.49 -1.26 -0.29
C -2.68 0.53 -0.30
H 4.35 -3.25 1.05
C -0.35 0.34 0.30
H -3.67 0.10 -0.35
C 3.54 -2.69 0.66
C -1.19 2.38 -0.70
C -0.14 1.63 -0.17
H 0.77 -1.92 -0.77
H 0.45 -1.18 1.59
H -1.02 3.38 -1.05
C -2.47 1.82 -0.77
SMILES: C#CCCc1ccccc1

14
C5H5ClN2S
N 0.31 0.61 -1.88
H 2.11 -0.17 0.85
C -0.39 -0.68 2.08
H -0.94 -1.61 2.03
H 2.33 0.60 -1.53
S -2.33 0.62 -2.29
N -1.11 -0.03 -0.08
C 1.25 -0.01 0.23
C -0.88 0.38 -1.32
H -1.65 1.00 -3.38
Cl 1.01 -0.95 3.13
H -1.02 0.07 2.56
C 1.36 0.41 -1.09
C -0.04 -0.22 0.70
SMILES: Sc1nccc(CCl)n1